Geometry (calculated, isolated molecules, Å, at the energy minimum):

27
C13H11NO2
C 0.5932 4.0332 -0.3583
C 0.2536 1.2629 -0.2281
H -1.3152 1.5591 -1.6579
H -1.5750 -4.9724 -1.2002
C -2.0809 -4.5216 -0.3499
C -0.5527 2.0391 -1.0599
H -0.7527 -0.5691 -0.8109
H 1.8689 1.3100 1.1927
C 1.2662 -1.0826 -0.0387
C 0.6371 -2.2552 0.5822
C 0.3040 -0.9217 1.1141
H -1.0164 4.0111 -1.7774
C 1.4066 3.2683 0.4805
N 0.9104 6.6030 -0.4809
H 1.2429 -2.9022 1.1996
C 0.7689 5.4548 -0.4254
H -2.6043 -5.2760 0.2258
O -0.3126 -2.9829 -0.1911
H -2.7916 -3.7926 -0.7353
O -0.9731 -3.9761 1.7171
H 2.3030 -0.8104 -0.1295
C -0.3898 3.4146 -1.1306
C 0.0543 -0.2093 -0.1825
C 1.2344 1.8947 0.5406
H 0.4438 -0.5075 2.0970
C -1.0871 -3.8253 0.5294
H 2.1644 3.7540 1.0774

Structure: CC(=O)O[C@@H]1[C@@H]2[C@@H](c3ccc(C#N)cc3)[C@H]12